Bond dissociation enthalpy by substituent (computed, gas phase, 298.15 K, ±2 kJ/mol)

substituent,molecule,product,bond dissociation enthalpy (kJ/mol)
2-thienyl,COC(=O)CC(CC=O)c1cccs1,[CH2]C(=O)OC + O=CC[CH]c1cccs1,294.0
cyano,COC(=O)CC(C#N)CC=O,[CH2]C(=O)OC + N#C[CH]CC=O,323.9
carboxy,COC(=O)CC(CC=O)C(=O)O,[CH2]C(=O)OC + O=CC[CH]C(=O)O,334.8
acetamido,COC(=O)CC(CC=O)NC(C)=O,[CH2]C(=O)OC + CC(=O)N[CH]CC=O,335.4
methoxy,COC(=O)CC(CC=O)OC,[CH2]C(=O)OC + CO[CH]CC=O,340.8
H,COC(=O)CCCC=O,[CH2]C(=O)OC + [CH2]CC=O,362.5
difluoromethyl,COC(=O)CC(CC=O)C(F)F,[CH2]C(=O)OC + O=CC[CH]C(F)F,364.5

substituent,molecule,product,bond dissociation enthalpy (kJ/mol)
formyl,NC(=O)C(N)C(=O)NCC=O,NC(=O)C(N)C(=O)N[CH]C=O + [H],337.6
ethynyl,C#CCNC(=O)C(N)C(N)=O,C#C[CH]NC(=O)C(N)C(N)=O + [H],343.0
acetyl,CC(=O)CNC(=O)C(N)C(N)=O,CC(=O)[CH]NC(=O)C(N)C(N)=O + [H],344.0
carbamoyl,NC(=O)CNC(=O)C(N)C(N)=O,NC(=O)[CH]NC(=O)C(N)C(N)=O + [H],358.1
acetamido,CC(=O)NCNC(=O)C(N)C(N)=O,CC(=O)N[CH]NC(=O)C(N)C(N)=O + [H],380.8
hydroxy,NC(=O)C(N)C(=O)NCO,NC(=O)C(N)C(=O)N[CH]O + [H],383.0
cyclopropyl,NC(=O)C(N)C(=O)NCC1CC1,NC(=O)C(N)C(=O)N[CH]C1CC1 + [H],383.2
dimethylamino,CN(C)CNC(=O)C(N)C(N)=O,CN(C)[CH]NC(=O)C(N)C(N)=O + [H],385.4
methoxy,COCNC(=O)C(N)C(N)=O,CO[CH]NC(=O)C(N)C(N)=O + [H],393.3
tert-butyl,CC(C)(C)CNC(=O)C(N)C(N)=O,CC(C)(C)[CH]NC(=O)C(N)C(N)=O + [H],394.5
trifluoromethyl,NC(=O)C(N)C(=O)NCC(F)(F)F,NC(=O)C(N)C(=O)N[CH]C(F)(F)F + [H],396.7
acetoxy,CC(=O)OCNC(=O)C(N)C(N)=O,CC(=O)O[CH]NC(=O)C(N)C(N)=O + [H],401.0

substituent,molecule,product,bond dissociation enthalpy (kJ/mol)
tert-butyl,CC(=O)c1cccc(C(=O)CC(C)(C)C)c1,CC(=O)c1cc[c]c(C(=O)CC(C)(C)C)c1 + [H],466.6
acetoxy,CC(=O)OCC(=O)c1cccc(C(C)=O)c1,CC(=O)OCC(=O)c1[c]ccc(C(C)=O)c1 + [H],467.8
cyclopropyl,CC(=O)c1cccc(C(=O)CC2CC2)c1,CC(=O)c1cc[c]c(C(=O)CC2CC2)c1 + [H],467.8
methyl,CCC(=O)c1cccc(C(C)=O)c1,CCC(=O)c1[c]ccc(C(C)=O)c1 + [H],468.0
aminomethyl,CC(=O)c1cccc(C(=O)CCN)c1,CC(=O)c1cc[c]c(C(=O)CCN)c1 + [H],468.7
H,CC(=O)c1cccc(C(C)=O)c1,CC(=O)c1[c]ccc(C(C)=O)c1 + [H],468.7
hydroxymethyl,CC(=O)c1cccc(C(=O)CCO)c1,CC(=O)c1cc[c]c(C(=O)CCO)c1 + [H],469.0
chloro,CC(=O)c1cccc(C(=O)CCl)c1,CC(=O)c1cc[c]c(C(=O)CCl)c1 + [H],469.2
bromo,CC(=O)c1cccc(C(=O)CBr)c1,CC(=O)c1cc[c]c(C(=O)CBr)c1 + [H],469.3
hydroxy,CC(=O)c1cccc(C(=O)CO)c1,CC(=O)c1cc[c]c(C(=O)CO)c1 + [H],469.7
cyano,CC(=O)c1cccc(C(=O)CC#N)c1,CC(=O)c1cc[c]c(C(=O)CC#N)c1 + [H],469.9
methoxycarbonyl,COC(=O)CC(=O)c1cccc(C(C)=O)c1,COC(=O)CC(=O)c1[c]ccc(C(C)=O)c1 + [H],471.6